Computed effects of one substituent (isolated molecules, 298.15 K, ±0.5 kcal/mol):

Bond dissociation enthalpy

{"substituent": "mercapto", "molecule": "O=CN1CCC(S)CC1", "product": "O=CN1C[CH]C(S)CC1 + [H]", "bond_dissociation_enthalpy_kcal_per_mol": 101.1}
{"substituent": "aminomethyl", "molecule": "NCC1CCN(C=O)CC1", "product": "NCC1[CH]CN(C=O)CC1 + [H]", "bond_dissociation_enthalpy_kcal_per_mol": 100.6}
{"substituent": "acetoxy", "molecule": "CC(=O)OC1CCN(C=O)CC1", "product": "CC(=O)OC1[CH]CN(C=O)CC1 + [H]", "bond_dissociation_enthalpy_kcal_per_mol": 101.4}
{"substituent": "fluoro", "molecule": "O=CN1CCC(F)CC1", "product": "O=CN1C[CH]C(F)CC1 + [H]", "bond_dissociation_enthalpy_kcal_per_mol": 101.6}
{"substituent": "trifluoromethyl", "molecule": "O=CN1CCC(C(F)(F)F)CC1", "product": "O=CN1C[CH]C(C(F)(F)F)CC1 + [H]", "bond_dissociation_enthalpy_kcal_per_mol": 101.6}
{"substituent": "amino", "molecule": "NC1CCN(C=O)CC1", "product": "NC1[CH]CN(C=O)CC1 + [H]", "bond_dissociation_enthalpy_kcal_per_mol": 101.0}
{"substituent": "formyl", "molecule": "O=CC1CCN(C=O)CC1", "product": "O=CC1[CH]CN(C=O)CC1 + [H]", "bond_dissociation_enthalpy_kcal_per_mol": 101.1}
{"substituent": "methoxy", "molecule": "COC1CCN(C=O)CC1", "product": "COC1[CH]CN(C=O)CC1 + [H]", "bond_dissociation_enthalpy_kcal_per_mol": 101.0}
{"substituent": "ethyl", "molecule": "CCC1CCN(C=O)CC1", "product": "CCC1[CH]CN(C=O)CC1 + [H]", "bond_dissociation_enthalpy_kcal_per_mol": 100.6}
{"substituent": "methyl", "molecule": "CC1CCN(C=O)CC1", "product": "CC1[CH]CN(C=O)CC1 + [H]", "bond_dissociation_enthalpy_kcal_per_mol": 100.8}
{"substituent": "methoxycarbonyl", "molecule": "COC(=O)C1CCN(C=O)CC1", "product": "COC(=O)C1[CH]CN(C=O)CC1 + [H]", "bond_dissociation_enthalpy_kcal_per_mol": 101.1}
{"substituent": "cyano", "molecule": "N#CC1CCN(C=O)CC1", "product": "N#CC1[CH]CN(C=O)CC1 + [H]", "bond_dissociation_enthalpy_kcal_per_mol": 102.1}
{"substituent": "hydroxymethyl", "molecule": "O=CN1CCC(CO)CC1", "product": "O=CN1C[CH]C(CO)CC1 + [H]", "bond_dissociation_enthalpy_kcal_per_mol": 100.7}
{"substituent": "ethynyl", "molecule": "C#CC1CCN(C=O)CC1", "product": "C#CC1[CH]CN(C=O)CC1 + [H]", "bond_dissociation_enthalpy_kcal_per_mol": 101.8}
{"substituent": "methylthio", "molecule": "CSC1CCN(C=O)CC1", "product": "CSC1[CH]CN(C=O)CC1 + [H]", "bond_dissociation_enthalpy_kcal_per_mol": 100.9}
{"substituent": "acetyl", "molecule": "CC(=O)C1CCN(C=O)CC1", "product": "CC(=O)C1[CH]CN(C=O)CC1 + [H]", "bond_dissociation_enthalpy_kcal_per_mol": 99.6}
{"substituent": "carbamoyl", "molecule": "NC(=O)C1CCN(C=O)CC1", "product": "NC(=O)C1[CH]CN(C=O)CC1 + [H]", "bond_dissociation_enthalpy_kcal_per_mol": 100.2}
{"substituent": "H", "molecule": "O=CN1CCCCC1", "product": "O=CN1C[CH]CCC1 + [H]", "bond_dissociation_enthalpy_kcal_per_mol": 100.5}
{"substituent": "dimethylamino", "molecule": "CN(C)C1CCN(C=O)CC1", "product": "CN(C)C1[CH]CN(C=O)CC1 + [H]", "bond_dissociation_enthalpy_kcal_per_mol": 100.2}
{"substituent": "benzyl", "molecule": "O=CN1CCC(Cc2ccccc2)CC1", "product": "O=CN1C[CH]C(Cc2ccccc2)CC1 + [H]", "bond_dissociation_enthalpy_kcal_per_mol": 98.9}
{"substituent": "vinyl", "molecule": "C=CC1CCN(C=O)CC1", "product": "C=CC1[CH]CN(C=O)CC1 + [H]", "bond_dissociation_enthalpy_kcal_per_mol": 101.0}
{"substituent": "isopropyl", "molecule": "CC(C)C1CCN(C=O)CC1", "product": "CC(C)C1[CH]CN(C=O)CC1 + [H]", "bond_dissociation_enthalpy_kcal_per_mol": 100.4}
{"substituent": "nitro", "molecule": "O=CN1CCC([N+](=O)[O-])CC1", "product": "O=CN1C[CH]C([N+](=O)[O-])CC1 + [H]", "bond_dissociation_enthalpy_kcal_per_mol": 100.5}
{"substituent": "chloro", "molecule": "O=CN1CCC(Cl)CC1", "product": "O=CN1C[CH]C(Cl)CC1 + [H]", "bond_dissociation_enthalpy_kcal_per_mol": 99.7}
{"substituent": "acetamido", "molecule": "CC(=O)NC1CCN(C=O)CC1", "product": "CC(=O)NC1[CH]CN(C=O)CC1 + [H]", "bond_dissociation_enthalpy_kcal_per_mol": 101.0}
{"substituent": "phenyl", "molecule": "O=CN1CCC(c2ccccc2)CC1", "product": "O=CN1C[CH]C(c2ccccc2)CC1 + [H]", "bond_dissociation_enthalpy_kcal_per_mol": 100.4}
{"substituent": "methylsulfonyl", "molecule": "CS(=O)(=O)C1CCN(C=O)CC1", "product": "CS(=O)(=O)C1[CH]CN(C=O)CC1 + [H]", "bond_dissociation_enthalpy_kcal_per_mol": 100.1}
{"substituent": "bromo", "molecule": "O=CN1CCC(Br)CC1", "product": "O=CN1C[CH]C(Br)CC1 + [H]", "bond_dissociation_enthalpy_kcal_per_mol": 97.4}
{"substituent": "hydroxy", "molecule": "O=CN1CCC(O)CC1", "product": "O=CN1C[CH]C(O)CC1 + [H]", "bond_dissociation_enthalpy_kcal_per_mol": 101.3}
{"substituent": "carboxy", "molecule": "O=CN1CCC(C(=O)O)CC1", "product": "O=CN1C[CH]C(C(=O)O)CC1 + [H]", "bond_dissociation_enthalpy_kcal_per_mol": 101.2}
{"substituent": "tert-butyl", "molecule": "CC(C)(C)C1CCN(C=O)CC1", "product": "CC(C)(C)C1[CH]CN(C=O)CC1 + [H]", "bond_dissociation_enthalpy_kcal_per_mol": 99.9}
{"substituent": "cyclopropyl", "molecule": "O=CN1CCC(C2CC2)CC1", "product": "O=CN1C[CH]C(C2CC2)CC1 + [H]", "bond_dissociation_enthalpy_kcal_per_mol": 100.7}

Deprotonation enthalpy

{"substituent": "hydroxy", "molecule": "Oc1cccc(NCC(F)(F)F)c1", "product": "Oc1cccc([N-]CC(F)(F)F)c1", "deprotonation_enthalpy_kcal_per_mol": 350.9}
{"substituent": "phenyl", "molecule": "FC(F)(F)CNc1cccc(-c2ccccc2)c1", "product": "FC(F)(F)C[N-]c1cccc(-c2ccccc2)c1", "deprotonation_enthalpy_kcal_per_mol": 350.0}
{"substituent": "methoxy", "molecule": "COc1cccc(NCC(F)(F)F)c1", "product": "COc1cccc([N-]CC(F)(F)F)c1", "deprotonation_enthalpy_kcal_per_mol": 351.9}
{"substituent": "formyl", "molecule": "O=Cc1cccc(NCC(F)(F)F)c1", "product": "O=Cc1cccc([N-]CC(F)(F)F)c1", "deprotonation_enthalpy_kcal_per_mol": 344.5}
{"substituent": "isopropyl", "molecule": "CC(C)c1cccc(NCC(F)(F)F)c1", "product": "CC(C)c1cccc([N-]CC(F)(F)F)c1", "deprotonation_enthalpy_kcal_per_mol": 352.4}
{"substituent": "acetoxy", "molecule": "CC(=O)Oc1cccc(NCC(F)(F)F)c1", "product": "CC(=O)Oc1cccc([N-]CC(F)(F)F)c1", "deprotonation_enthalpy_kcal_per_mol": 346.7}
{"substituent": "carboxy", "molecule": "O=C(O)c1cccc(NCC(F)(F)F)c1", "product": "O=C(O)c1cccc([N-]CC(F)(F)F)c1", "deprotonation_enthalpy_kcal_per_mol": 346.6}
{"substituent": "fluoro", "molecule": "Fc1cccc(NCC(F)(F)F)c1", "product": "Fc1cccc([N-]CC(F)(F)F)c1", "deprotonation_enthalpy_kcal_per_mol": 347.8}
{"substituent": "cyano", "molecule": "N#Cc1cccc(NCC(F)(F)F)c1", "product": "N#Cc1cccc([N-]CC(F)(F)F)c1", "deprotonation_enthalpy_kcal_per_mol": 340.8}
{"substituent": "amino", "molecule": "Nc1cccc(NCC(F)(F)F)c1", "product": "Nc1cccc([N-]CC(F)(F)F)c1", "deprotonation_enthalpy_kcal_per_mol": 353.8}
{"substituent": "H", "molecule": "FC(F)(F)CNc1ccccc1", "product": "FC(F)(F)C[N-]c1ccccc1", "deprotonation_enthalpy_kcal_per_mol": 352.8}
{"substituent": "methoxycarbonyl", "molecule": "COC(=O)c1cccc(NCC(F)(F)F)c1", "product": "COC(=O)c1cccc([N-]CC(F)(F)F)c1", "deprotonation_enthalpy_kcal_per_mol": 347.9}
{"substituent": "ethynyl", "molecule": "C#Cc1cccc(NCC(F)(F)F)c1", "product": "C#Cc1cccc([N-]CC(F)(F)F)c1", "deprotonation_enthalpy_kcal_per_mol": 348.3}
{"substituent": "mercapto", "molecule": "FC(F)(F)CNc1cccc(S)c1", "product": "FC(F)(F)C[N-]c1cccc(S)c1", "deprotonation_enthalpy_kcal_per_mol": 348.0}
{"substituent": "bromo", "molecule": "FC(F)(F)CNc1cccc(Br)c1", "product": "FC(F)(F)C[N-]c1cccc(Br)c1", "deprotonation_enthalpy_kcal_per_mol": 345.4}
{"substituent": "acetamido", "molecule": "CC(=O)Nc1cccc(NCC(F)(F)F)c1", "product": "CC(=O)Nc1cccc([N-]CC(F)(F)F)c1", "deprotonation_enthalpy_kcal_per_mol": 347.5}
{"substituent": "methylsulfonyl", "molecule": "CS(=O)(=O)c1cccc(NCC(F)(F)F)c1", "product": "CS(=O)(=O)c1cccc([N-]CC(F)(F)F)c1", "deprotonation_enthalpy_kcal_per_mol": 341.4}
{"substituent": "hydroxymethyl", "molecule": "OCc1cccc(NCC(F)(F)F)c1", "product": "OCc1cccc([N-]CC(F)(F)F)c1", "deprotonation_enthalpy_kcal_per_mol": 349.2}
{"substituent": "chloro", "molecule": "FC(F)(F)CNc1cccc(Cl)c1", "product": "FC(F)(F)C[N-]c1cccc(Cl)c1", "deprotonation_enthalpy_kcal_per_mol": 346.2}
{"substituent": "acetyl", "molecule": "CC(=O)c1cccc(NCC(F)(F)F)c1", "product": "CC(=O)c1cccc([N-]CC(F)(F)F)c1", "deprotonation_enthalpy_kcal_per_mol": 346.4}
{"substituent": "trifluoromethyl", "molecule": "FC(F)(F)CNc1cccc(C(F)(F)F)c1", "product": "FC(F)(F)C[N-]c1cccc(C(F)(F)F)c1", "deprotonation_enthalpy_kcal_per_mol": 344.1}
{"substituent": "carbamoyl", "molecule": "NC(=O)c1cccc(NCC(F)(F)F)c1", "product": "NC(=O)c1cccc([N-]CC(F)(F)F)c1", "deprotonation_enthalpy_kcal_per_mol": 346.8}
{"substituent": "vinyl", "molecule": "C=Cc1cccc(NCC(F)(F)F)c1", "product": "C=Cc1cccc([N-]CC(F)(F)F)c1", "deprotonation_enthalpy_kcal_per_mol": 350.3}
{"substituent": "tert-butyl", "molecule": "CC(C)(C)c1cccc(NCC(F)(F)F)c1", "product": "CC(C)(C)c1cccc([N-]CC(F)(F)F)c1", "deprotonation_enthalpy_kcal_per_mol": 352.5}
{"substituent": "ethyl", "molecule": "CCc1cccc(NCC(F)(F)F)c1", "product": "CCc1cccc([N-]CC(F)(F)F)c1", "deprotonation_enthalpy_kcal_per_mol": 352.9}
{"substituent": "methyl", "molecule": "Cc1cccc(NCC(F)(F)F)c1", "product": "Cc1cccc([N-]CC(F)(F)F)c1", "deprotonation_enthalpy_kcal_per_mol": 353.0}
{"substituent": "nitro", "molecule": "O=[N+]([O-])c1cccc(NCC(F)(F)F)c1", "product": "O=[N+]([O-])c1cccc([N-]CC(F)(F)F)c1", "deprotonation_enthalpy_kcal_per_mol": 340.3}
{"substituent": "dimethylamino", "molecule": "CN(C)c1cccc(NCC(F)(F)F)c1", "product": "CN(C)c1cccc([N-]CC(F)(F)F)c1", "deprotonation_enthalpy_kcal_per_mol": 353.5}
{"substituent": "aminomethyl", "molecule": "NCc1cccc(NCC(F)(F)F)c1", "product": "NCc1cccc([N-]CC(F)(F)F)c1", "deprotonation_enthalpy_kcal_per_mol": 350.7}
{"substituent": "cyclopropyl", "molecule": "FC(F)(F)CNc1cccc(C2CC2)c1", "product": "FC(F)(F)C[N-]c1cccc(C2CC2)c1", "deprotonation_enthalpy_kcal_per_mol": 352.5}
{"substituent": "methylthio", "molecule": "CSc1cccc(NCC(F)(F)F)c1", "product": "CSc1cccc([N-]CC(F)(F)F)c1", "deprotonation_enthalpy_kcal_per_mol": 349.3}

Proton affinity

{"substituent": "carbamoyl", "molecule": "CC(=O)c1ccc(C(N)=O)nn1", "product": "CC(=O)c1ccc(C(N)=O)n[nH+]1", "proton_affinity_kcal_per_mol": 213.3}
{"substituent": "fluoro", "molecule": "CC(=O)c1ccc(F)nn1", "product": "CC(=O)c1ccc(F)n[nH+]1", "proton_affinity_kcal_per_mol": 210.1}
{"substituent": "methoxy", "molecule": "COc1ccc(C(C)=O)nn1", "product": "COc1ccc(C(C)=O)[nH+]n1", "proton_affinity_kcal_per_mol": 220.5}
{"substituent": "trifluoromethyl", "molecule": "CC(=O)c1ccc(C(F)(F)F)nn1", "product": "CC(=O)c1ccc(C(F)(F)F)n[nH+]1", "proton_affinity_kcal_per_mol": 208.2}
{"substituent": "benzyl", "molecule": "CC(=O)c1ccc(Cc2ccccc2)nn1", "product": "CC(=O)c1ccc(Cc2ccccc2)n[nH+]1", "proton_affinity_kcal_per_mol": 222.7}
{"substituent": "hydroxymethyl", "molecule": "CC(=O)c1ccc(CO)nn1", "product": "CC(=O)c1ccc(CO)n[nH+]1", "proton_affinity_kcal_per_mol": 219.6}
{"substituent": "tert-butyl", "molecule": "CC(=O)c1ccc(C(C)(C)C)nn1", "product": "CC(=O)c1ccc(C(C)(C)C)n[nH+]1", "proton_affinity_kcal_per_mol": 222.8}
{"substituent": "vinyl", "molecule": "C=Cc1ccc(C(C)=O)nn1", "product": "C=Cc1ccc(C(C)=O)[nH+]n1", "proton_affinity_kcal_per_mol": 220.5}
{"substituent": "bromo", "molecule": "CC(=O)c1ccc(Br)nn1", "product": "CC(=O)c1ccc(Br)n[nH+]1", "proton_affinity_kcal_per_mol": 212.8}
{"substituent": "nitro", "molecule": "CC(=O)c1ccc([N+](=O)[O-])nn1", "product": "CC(=O)c1ccc([N+](=O)[O-])n[nH+]1", "proton_affinity_kcal_per_mol": 203.8}
{"substituent": "acetamido", "molecule": "CC(=O)Nc1ccc(C(C)=O)nn1", "product": "CC(=O)Nc1ccc(C(C)=O)[nH+]n1", "proton_affinity_kcal_per_mol": 221.0}
{"substituent": "formyl", "molecule": "CC(=O)c1ccc(C=O)nn1", "product": "CC(=O)c1ccc(C=O)n[nH+]1", "proton_affinity_kcal_per_mol": 211.2}
{"substituent": "ethyl", "molecule": "CCc1ccc(C(C)=O)nn1", "product": "CCc1ccc(C(C)=O)[nH+]n1", "proton_affinity_kcal_per_mol": 221.4}
{"substituent": "aminomethyl", "molecule": "CC(=O)c1ccc(CN)nn1", "product": "CC(=O)c1ccc(CN)n[nH+]1", "proton_affinity_kcal_per_mol": 222.7}
{"substituent": "methyl", "molecule": "CC(=O)c1ccc(C)nn1", "product": "CC(=O)c1ccc(C)n[nH+]1", "proton_affinity_kcal_per_mol": 220.5}
{"substituent": "acetoxy", "molecule": "CC(=O)Oc1ccc(C(C)=O)nn1", "product": "CC(=O)Oc1ccc(C(C)=O)[nH+]n1", "proton_affinity_kcal_per_mol": 217.4}
{"substituent": "mercapto", "molecule": "CC(=O)c1ccc(S)nn1", "product": "CC(=O)c1ccc(S)n[nH+]1", "proton_affinity_kcal_per_mol": 217.1}
{"substituent": "cyano", "molecule": "CC(=O)c1ccc(C#N)nn1", "product": "CC(=O)c1ccc(C#N)n[nH+]1", "proton_affinity_kcal_per_mol": 205.2}
{"substituent": "methylthio", "molecule": "CSc1ccc(C(C)=O)nn1", "product": "CSc1ccc(C(C)=O)[nH+]n1", "proton_affinity_kcal_per_mol": 220.9}
{"substituent": "phenyl", "molecule": "CC(=O)c1ccc(-c2ccccc2)nn1", "product": "CC(=O)c1ccc(-c2ccccc2)n[nH+]1", "proton_affinity_kcal_per_mol": 222.8}
{"substituent": "dimethylamino", "molecule": "CC(=O)c1ccc(N(C)C)nn1", "product": "CC(=O)c1ccc(N(C)C)n[nH+]1", "proton_affinity_kcal_per_mol": 229.4}
{"substituent": "carboxy", "molecule": "CC(=O)c1ccc(C(=O)O)nn1", "product": "CC(=O)c1ccc(C(=O)O)n[nH+]1", "proton_affinity_kcal_per_mol": 210.3}
{"substituent": "H", "molecule": "CC(=O)c1cccnn1", "product": "CC(=O)c1cccn[nH+]1", "proton_affinity_kcal_per_mol": 216.6}
{"substituent": "amino", "molecule": "CC(=O)c1ccc(N)nn1", "product": "CC(=O)c1ccc(N)n[nH+]1", "proton_affinity_kcal_per_mol": 224.2}
{"substituent": "cyclopropyl", "molecule": "CC(=O)c1ccc(C2CC2)nn1", "product": "CC(=O)c1ccc(C2CC2)n[nH+]1", "proton_affinity_kcal_per_mol": 221.8}
{"substituent": "isopropyl", "molecule": "CC(=O)c1ccc(C(C)C)nn1", "product": "CC(=O)c1ccc(C(C)C)n[nH+]1", "proton_affinity_kcal_per_mol": 222.2}
{"substituent": "hydroxy", "molecule": "CC(=O)c1ccc(O)nn1", "product": "CC(=O)c1ccc(O)n[nH+]1", "proton_affinity_kcal_per_mol": 216.2}
{"substituent": "ethynyl", "molecule": "C#Cc1ccc(C(C)=O)nn1", "product": "C#Cc1ccc(C(C)=O)[nH+]n1", "proton_affinity_kcal_per_mol": 216.6}
{"substituent": "methylsulfonyl", "molecule": "CC(=O)c1ccc(S(C)(=O)=O)nn1", "product": "CC(=O)c1ccc(S(C)(=O)=O)n[nH+]1", "proton_affinity_kcal_per_mol": 209.1}
{"substituent": "methoxycarbonyl", "molecule": "COC(=O)c1ccc(C(C)=O)nn1", "product": "COC(=O)c1ccc(C(C)=O)[nH+]n1", "proton_affinity_kcal_per_mol": 216.1}
{"substituent": "chloro", "molecule": "CC(=O)c1ccc(Cl)nn1", "product": "CC(=O)c1ccc(Cl)n[nH+]1", "proton_affinity_kcal_per_mol": 212.2}